**Bond lengths and angles, computed (gas phase, atoms numbered as in the SMILES, hydrogens last)**

CC(=O)[C@@H]1C(=O)N[C@@H]1CF

{"bond": "C1-C2", "length_angstrom": 1.501}
{"bond": "C2=O3", "length_angstrom": 1.211}
{"bond": "C2-C4", "length_angstrom": 1.509}
{"bond": "C4-C5", "length_angstrom": 1.553}
{"bond": "C5=O6", "length_angstrom": 1.201}
{"bond": "C5-N7", "length_angstrom": 1.360}
{"bond": "N7-C8", "length_angstrom": 1.466}
{"bond": "C8-C9", "length_angstrom": 1.506}
{"bond": "C9-F10", "length_angstrom": 1.395}
{"bond": "C8-C4", "length_angstrom": 1.551}
{"bond": "C1-H11", "length_angstrom": 1.085}
{"bond": "C1-H12", "length_angstrom": 1.091}
{"bond": "C1-H13", "length_angstrom": 1.091}
{"bond": "C4-H14", "length_angstrom": 1.090}
{"bond": "N7-H15", "length_angstrom": 1.006}
{"bond": "C8-H16", "length_angstrom": 1.090}
{"bond": "C9-H17", "length_angstrom": 1.086}
{"bond": "C9-H18", "length_angstrom": 1.086}

{"angle": "C1-C2-O3", "value_degrees": 123.3}
{"angle": "C1-C2-C4", "value_degrees": 114.6}
{"angle": "O3-C2-C4", "value_degrees": 122.1}
{"angle": "C2-C4-C5", "value_degrees": 115.5}
{"angle": "C2-C4-C8", "value_degrees": 121.7}
{"angle": "C5-C4-C8", "value_degrees": 85.5}
{"angle": "C4-C5-O6", "value_degrees": 135.1}
{"angle": "C4-C5-N7", "value_degrees": 90.9}
{"angle": "O6-C5-N7", "value_degrees": 134.1}
{"angle": "C5-N7-C8", "value_degrees": 96.4}
{"angle": "N7-C8-C9", "value_degrees": 113.3}
{"angle": "N7-C8-C4", "value_degrees": 87.1}
{"angle": "C9-C8-C4", "value_degrees": 119.7}
{"angle": "C8-C9-F10", "value_degrees": 106.4}

CC(=O)[C@@H]1C(=O)N[C@H]1CF

{"bond": "C1-C2", "length_angstrom": 1.501}
{"bond": "C2=O3", "length_angstrom": 1.210}
{"bond": "C2-C4", "length_angstrom": 1.513}
{"bond": "C4-C5", "length_angstrom": 1.555}
{"bond": "C5=O6", "length_angstrom": 1.200}
{"bond": "C5-N7", "length_angstrom": 1.362}
{"bond": "N7-C8", "length_angstrom": 1.468}
{"bond": "C8-C9", "length_angstrom": 1.501}
{"bond": "C9-F10", "length_angstrom": 1.387}
{"bond": "C8-C4", "length_angstrom": 1.541}
{"bond": "C1-H11", "length_angstrom": 1.085}
{"bond": "C1-H12", "length_angstrom": 1.091}
{"bond": "C1-H13", "length_angstrom": 1.091}
{"bond": "C4-H14", "length_angstrom": 1.091}
{"bond": "N7-H15", "length_angstrom": 1.006}
{"bond": "C8-H16", "length_angstrom": 1.088}
{"bond": "C9-H17", "length_angstrom": 1.090}
{"bond": "C9-H18", "length_angstrom": 1.090}

{"angle": "C1-C2-O3", "value_degrees": 123.5}
{"angle": "C1-C2-C4", "value_degrees": 114.9}
{"angle": "O3-C2-C4", "value_degrees": 121.5}
{"angle": "C2-C4-C5", "value_degrees": 113.5}
{"angle": "C2-C4-C8", "value_degrees": 117.6}
{"angle": "C5-C4-C8", "value_degrees": 85.5}
{"angle": "C4-C5-O6", "value_degrees": 134.9}
{"angle": "C4-C5-N7", "value_degrees": 90.9}
{"angle": "O6-C5-N7", "value_degrees": 134.2}
{"angle": "C5-N7-C8", "value_degrees": 95.9}
{"angle": "N7-C8-C9", "value_degrees": 114.2}
{"angle": "N7-C8-C4", "value_degrees": 87.6}
{"angle": "C9-C8-C4", "value_degrees": 115.6}
{"angle": "C8-C9-F10", "value_degrees": 109.0}

CC(=O)[C@@H]1C(=O)N[C@@H]1Oc1ccccc1

{"bond": "C1-C2", "length_angstrom": 1.499}
{"bond": "C2=O3", "length_angstrom": 1.210}
{"bond": "C2-C4", "length_angstrom": 1.519}
{"bond": "C4-C5", "length_angstrom": 1.540}
{"bond": "C5=O6", "length_angstrom": 1.198}
{"bond": "C5-N7", "length_angstrom": 1.372}
{"bond": "N7-C8", "length_angstrom": 1.439}
{"bond": "C8-O9", "length_angstrom": 1.404}
{"bond": "O9-C10", "length_angstrom": 1.376}
{"bond": "C10:C11", "length_angstrom": 1.392}
{"bond": "C11:C12", "length_angstrom": 1.386}
{"bond": "C12:C13", "length_angstrom": 1.393}
{"bond": "C13:C14", "length_angstrom": 1.387}
{"bond": "C14:C15", "length_angstrom": 1.394}
{"bond": "C8-C4", "length_angstrom": 1.566}
{"bond": "C15:C10", "length_angstrom": 1.390}
{"bond": "C1-H16", "length_angstrom": 1.091}
{"bond": "C1-H17", "length_angstrom": 1.085}
{"bond": "C1-H18", "length_angstrom": 1.090}
{"bond": "C4-H19", "length_angstrom": 1.087}
{"bond": "N7-H20", "length_angstrom": 1.007}
{"bond": "C8-H21", "length_angstrom": 1.091}
{"bond": "C11-H22", "length_angstrom": 1.080}
{"bond": "C12-H23", "length_angstrom": 1.081}
{"bond": "C13-H24", "length_angstrom": 1.080}
{"bond": "C14-H25", "length_angstrom": 1.081}
{"bond": "C15-H26", "length_angstrom": 1.080}

{"angle": "C1-C2-O3", "value_degrees": 123.3}
{"angle": "C1-C2-C4", "value_degrees": 117.5}
{"angle": "O3-C2-C4", "value_degrees": 119.3}
{"angle": "C2-C4-C5", "value_degrees": 118.4}
{"angle": "C2-C4-C8", "value_degrees": 115.7}
{"angle": "C5-C4-C8", "value_degrees": 84.6}
{"angle": "C4-C5-O6", "value_degrees": 135.7}
{"angle": "C4-C5-N7", "value_degrees": 91.4}
{"angle": "O6-C5-N7", "value_degrees": 132.9}
{"angle": "C5-N7-C8", "value_degrees": 96.1}
{"angle": "N7-C8-O9", "value_degrees": 110.4}
{"angle": "N7-C8-C4", "value_degrees": 87.9}
{"angle": "O9-C8-C4", "value_degrees": 117.2}
{"angle": "C8-O9-C10", "value_degrees": 116.7}